Enthalpies of isomers (computed, isolated molecules, 298.15 K)

C6H6FN3O3 (±0.2 kcal/mol):

isomer: ΔH relative to the lowest isomer listed (kcal/mol)
O=C(C/C(=C/F)NO)c1cnno1: 0.0
O=C(C/C(=C\F)NO)c1cnno1: 0.8

C15H18 (±0.2 kcal/mol):

C#CC[C@H]1CC[C@@H](Cc2ccccc2)C1: 0.0
C#CC[C@H]1CC[C@H](Cc2ccccc2)C1: 0.0

C7H12O3 (±0.2 kcal/mol):

CC(C)[C@H]1C[C@@H](O)C(=O)O1: 0.0
CC(C)[C@H]1C[C@H](O)C(=O)O1: 1.4

C6H9NOS (±0.19 kcal/mol):

C=CCC(=O)/N=C/SC: 0.0
C=CCC(=O)/N=C\SC: 2.7

C11H18F5NS (±0.3 kcal/mol):

C[C@H](CC(F)(F)F)[C@]1(C(F)F)C[C@H](CN)CCS1: 0.0
C[C@H](CC(F)(F)F)[C@@]1(C(F)F)C[C@H](CN)CCS1: 0.6
C[C@H](CC(F)(F)F)[C@@]1(C(F)F)C[C@@H](CN)CCS1: 1.4

C14H9ClO (±0.7 kcal/mol):

Clc1ccc2cc(-c3ccccc3)oc2c1: 0.0
Clc1cc2ccc(-c3ccccc3)cc2o1: 5.1